Calculated dissociation curves of methanol (CO) and hydrogen sulfide (S), O···S (isolated molecules, molecules kept rigid in the shapes that they have in contact, zero with the same shapes far apart, ±0.4 kJ/mol):

distance (Å),energy (kJ/mol)
3.04,-5
3.24,-12
3.44,-14
3.64,-13
3.84,-11
4.14,-9
4.44,-6
4.94,-4
5.44,-2
6.44,-1
7.44,-1
9.44,0